Calculated positions (Å) and forces (meV/Å, ±9), a distorted molecule. Atoms in the order of the SMILES, hydrogens last

# CC#C[C@](N)(C#N)CC(F)(F)F

Energy above the relaxed shape: 312 meV

atom x y z Fx Fy Fz
C1 -0.900 -0.712 3.518 564 -1036 -790
C2 -0.559 -0.583 2.128 833 298 -2876
C3 -0.227 -0.488 0.950 -407 103 1569
C4 0.133 -0.348 -0.496 187 210 1764
N5 -0.866 -1.042 -1.228 -227 -5 -2605
C6 1.494 -0.936 -0.634 144 -78 -466
N7 2.491 -1.482 -0.854 -94 106 173
C8 0.095 1.158 -0.826 783 -863 -580
C9 0.607 1.545 -2.194 320 66 -75
F10 1.918 1.292 -2.379 -331 358 526
F11 -0.005 0.919 -3.169 -855 -1063 -975
F12 0.382 2.836 -2.425 335 555 358
H13 -0.799 0.197 4.008 326 1576 1021
H14 -1.888 -1.039 3.619 -1599 -424 140
H15 -0.285 -1.471 3.954 502 -270 480
H16 -0.968 -1.987 -0.921 27 -486 268
H17 -0.605 -1.067 -2.242 -463 -17 1265
H18 0.744 1.649 -0.148 391 643 834
H19 -0.923 1.465 -0.705 -436 326 -29